Computed enthalpies of isomers (gas phase, 298.15 K):

**C7H12FNO2 (±0.9 kJ/mol)**

{"isomer": "CC(=O)O[C@@H]1CCC[C@@H](F)N1", "enthalpy_above_the_lowest_of_these_kj_per_mol": 0}
{"isomer": "CC(=O)O[C@@H]1CCC[C@H](F)N1", "enthalpy_above_the_lowest_of_these_kj_per_mol": 17}

**C7H11NO3 (±0.9 kJ/mol)**

{"isomer": "CC(=O)C[N@@]1C[C@@H]1CC(=O)O", "enthalpy_above_the_lowest_of_these_kj_per_mol": 0}
{"isomer": "CC(=O)C[N@@]1C[C@H]1CC(=O)O", "enthalpy_above_the_lowest_of_these_kj_per_mol": 11}

**C13H12O2S (±3 kJ/mol)**

{"isomer": "CC(=O)Oc1ccc(Cc2ccccc2)s1", "enthalpy_above_the_lowest_of_these_kj_per_mol": 0}
{"isomer": "O=C(OC1CCC1)c1cccc2ccsc12", "enthalpy_above_the_lowest_of_these_kj_per_mol": 1}
{"isomer": "COc1csc2ccc(C/C=C/C=O)cc12", "enthalpy_above_the_lowest_of_these_kj_per_mol": 86}

**C11H17N3O3S3 (±4 kJ/mol)**

{"isomer": "O=C(N[C@@H]1SCS[C@@H]2SCN[C@H]21)[C@H]1CN[C@@H](C(=O)O)C1", "enthalpy_above_the_lowest_of_these_kj_per_mol": 0}
{"isomer": "CCc1cc(OC)ncc1NS(=O)(=O)[C@@]1(N)CSCS1", "enthalpy_above_the_lowest_of_these_kj_per_mol": 100}

**C5H12FN3O (±0.8 kJ/mol)**

{"isomer": "N[C@@H]1C[C@@H](F)NC[C@@H]1NO", "enthalpy_above_the_lowest_of_these_kj_per_mol": 0}
{"isomer": "N[C@@H]1C[C@H](F)NC[C@@H]1NO", "enthalpy_above_the_lowest_of_these_kj_per_mol": 13}
{"isomer": "N[C@@H]1C[C@H](F)NC[C@H]1NO", "enthalpy_above_the_lowest_of_these_kj_per_mol": 15}
{"isomer": "N[C@@H]1C[C@@H](F)NC[C@H]1NO", "enthalpy_above_the_lowest_of_these_kj_per_mol": 17}

**C9H12F3NO4 (±1.1 kJ/mol)**

{"isomer": "CO[C@@H]1C[C@H](C(=O)N[C@]2(C(F)(F)F)CO2)CO1", "enthalpy_above_the_lowest_of_these_kj_per_mol": 0}
{"isomer": "CO[C@@H]1C[C@H](C(=O)N[C@@]2(C(F)(F)F)CO2)CO1", "enthalpy_above_the_lowest_of_these_kj_per_mol": 1}
{"isomer": "CO[C@@H]1C[C@@H](C(=O)N[C@]2(C(F)(F)F)CO2)CO1", "enthalpy_above_the_lowest_of_these_kj_per_mol": 7}
{"isomer": "CO[C@@H]1C[C@@H](C(=O)N[C@@]2(C(F)(F)F)CO2)CO1", "enthalpy_above_the_lowest_of_these_kj_per_mol": 13}

**C8H10O2 (±0.8 kJ/mol)**

{"isomer": "C=C/C(=C\\C(=O)O)C1CC1", "enthalpy_above_the_lowest_of_these_kj_per_mol": 0}
{"isomer": "C=C/C(=C/C(=O)O)C1CC1", "enthalpy_above_the_lowest_of_these_kj_per_mol": 7}

**C9H18O3Si (±1 kJ/mol)**

{"isomer": "C[Si](C)(C)/C(O)=C/C(=O)CCCO", "enthalpy_above_the_lowest_of_these_kj_per_mol": 0}
{"isomer": "C[Si](C)(C)/C(O)=C\\C(=O)CCCO", "enthalpy_above_the_lowest_of_these_kj_per_mol": 31}